Arch cut from table salt, Na20Cl20, heated, 1.5 ps at each temperature, computed:

| temperature (K) | bonds left from before heating | pieces | outcome |
| --- | --- | --- | --- |
| 300 | 98% | 1 | holds its shape |
| 700 | 91% | 1 | bends but holds |
| 1100 | 83% | 1 | rearranges |
| 1600 | 67% | 1 | loses its order |
| 2200 | 33% | 2 | loses its order and sheds a piece |

Pieces at the end of 2200 K: Na12Cl13 and Na8Cl7

Dumbbell cut from diamond, C35H52, heated, 1.5 ps at each temperature:

| temperature (K) | bonds left from before heating | pieces | outcome |
| --- | --- | --- | --- |
| 300 | 100% | 1 | holds its shape |
| 700 | 100% | 1 | holds its shape |
| 1100 | 100% | 1 | holds its shape |
| 1600 | 100% | 1 | bends but holds |
| 2200 | 100% | 1 | bends but holds |

Dumbbell cut from table salt, Na14Cl14:

Root-mean-square spreads of the atoms along three axes (Å): as cut 8.5 × 1.8 × 1.5, relaxed 5.1 × 2.0 × 1.6

Energy released: 15.4 eV, ±2%

As cut (Å):
Cl -10.98 -0.02 -2.74
Na -10.99 -0.00 -0.01
Cl -10.99 2.75 -0.00
Na -8.27 -2.72 -0.08
Na -8.26 0.03 -2.74
Cl -8.27 0.00 -0.00
Na -8.24 0.01 2.74
Cl -8.21 2.77 -2.78
Na -8.26 2.75 0.00
Cl -5.54 0.02 -2.74
Na -5.48 -0.01 -0.03
Cl -5.52 2.77 0.00
Cl -2.71 -0.01 0.00
Na -0.01 0.04 -0.00
Cl 2.75 0.04 -0.02
Na 5.50 0.02 0.02
Na 8.26 -2.75 -0.02
Na 8.25 0.01 -2.78
Cl 8.29 -0.02 -0.02
Na 8.24 -0.03 2.78
Cl 8.25 2.77 -2.74
Na 8.27 2.74 0.03
Cl 10.99 -2.76 -0.01
Cl 11.01 0.01 -2.74
Na 11.02 -0.02 -0.01
Cl 11.00 0.01 2.75
Na 11.00 2.73 -2.75
Cl 10.99 2.72 0.02

Relaxed (Å):
Cl -6.76 0.78 -3.62
Na -5.88 2.43 -1.78
Cl -5.64 4.29 0.04
Na -5.21 -0.96 -2.42
Na -4.51 1.33 -4.83
Cl -4.41 0.54 -0.39
Na -4.05 2.59 1.23
Cl -3.59 3.18 -3.17
Na -3.40 4.86 -1.16
Cl -3.14 -0.69 -3.96
Na -2.25 0.99 -2.07
Cl -1.83 3.86 0.67
Cl 0.20 0.77 -1.24
Na 0.45 2.64 0.55
Cl 2.39 1.56 1.88
Na 1.81 -0.52 0.35
Na 3.51 -3.62 -0.21
Na 6.83 -2.35 0.24
Cl 2.11 -2.71 1.75
Na 4.54 -2.55 2.75
Cl 4.43 -1.10 -0.79
Na 4.81 1.07 1.21
Cl 5.56 -4.40 1.14
Cl 8.47 -0.90 -1.14
Na 8.25 0.72 0.89
Cl 6.49 -0.69 2.39
Na 6.34 0.40 -1.94
Cl 6.57 2.35 -0.23

Pretzel cut from silicon carbide, C57H144Si55, heated, 1.5 ps at each temperature:

| temperature (K) | bonds left from before heating | pieces | outcome |
| --- | --- | --- | --- |
| 300 | 100% | 1 | holds its shape |
| 700 | 100% | 1 | holds its shape |
| 1100 | 100% | 1 | holds its shape |
| 1600 | 100% | 1 | holds its shape |
| 2200 | 100% | 1 | holds its shape |

Snowman cut from diamond, C46H44, heated, 1.5 ps at each temperature:

{"temperature (K)": "300", "bonds left from before heating": "100%", "pieces": "1", "outcome": "holds its shape"}
{"temperature (K)": "700", "bonds left from before heating": "100%", "pieces": "1", "outcome": "holds its shape"}
{"temperature (K)": "1100", "bonds left from before heating": "100%", "pieces": "1", "outcome": "holds its shape"}
{"temperature (K)": "1600", "bonds left from before heating": "100%", "pieces": "1", "outcome": "holds its shape"}
{"temperature (K)": "2200", "bonds left from before heating": "100%", "pieces": "1", "outcome": "holds its shape"}

Tree cut from different solids and heated, 1.5 ps at each temperature:

| cut from | atoms | 300 K | 700 K | 1100 K | 1600 K | 2200 K |
| --- | --- | --- | --- | --- | --- | --- |
| germanium | Ge21H28 | holds its shape | holds its shape | holds its shape | holds its shape | holds its shape |
| cubic boron nitride | B12H32N12 | holds its shape | holds its shape | holds its shape | holds its shape | loses a piece |
| silver | Ag28 | loses its shape without heat | loses its shape without heat | loses its shape without heat | loses its shape without heat | loses its shape without heat |
| calcium oxide | Ca12O12 | loses its shape without heat | loses its shape without heat | loses its shape without heat | loses its shape without heat | loses its shape without heat |
| lithium fluoride | Li15F15 | bends but holds | rearranges | loses its order | loses its order | loses its order and sheds a piece |
| magnesium oxide | Mg10O10 | bends but holds | bends but holds | bends but holds | bends but holds | bends but holds |
| zinc oxide | Zn10O10 | loses its shape without heat | loses its shape without heat | loses its shape without heat | loses its shape without heat | loses its shape without heat |
| table salt | Na13Cl13 | loses its shape without heat | loses its shape without heat | loses its shape without heat | loses its shape without heat | loses its shape without heat |
| gold | Au26 | loses its shape without heat | loses its shape without heat | loses its shape without heat | loses its shape without heat | loses its shape without heat |
| diamond | C19H28 | holds its shape | holds its shape | holds its shape | holds its shape | holds its shape |
| potassium bromide | K11Br11 | loses its shape without heat | loses its shape without heat | loses its shape without heat | loses its shape without heat | loses its shape without heat |
| copper | Cu32 | loses its shape without heat | loses its shape without heat | loses its shape without heat | loses its shape without heat | loses its shape without heat |
| silicon carbide | C5H14Si4 | holds its shape | holds its shape | holds its shape | holds its shape | holds its shape |
| silicon | H28Si21 | holds its shape | holds its shape | holds its shape | holds its shape | holds its shape |